Bond lengths and angles, computed (isolated molecules, atoms numbered as in the SMILES, hydrogens last):

**COc1ccc([C@H]2C[C@@H]2/C=C/CO)cc1**

bond: length (Å)
C1-O2: 1.413
O2-C3: 1.360
C3:C4: 1.390
C4:C5: 1.396
C5:C6: 1.388
C6-C7: 1.490
C7-C8: 1.499
C8-C9: 1.512
C9-C10: 1.470
C10=C11: 1.336
C11-C12: 1.493
C12-O13: 1.424
C6:C14: 1.399
C14:C15: 1.383
C15:C3: 1.397
C9-C7: 1.510

angle: value (degrees)
C1-O2-C3: 116.9
O2-C3-C4: 124.5
O2-C3-C15: 115.7
C4-C3-C15: 119.7
C3-C4-C5: 119.4
C4-C5-C6: 121.6
C5-C6-C7: 121.5
C5-C6-C14: 118.0
C7-C6-C14: 120.4
C6-C7-C8: 120.4
C6-C7-C9: 120.1
C8-C7-C9: 60.3
C7-C8-C9: 60.2
C8-C9-C10: 119.6

**CC(C)[C@H]1CC[C@@H](N(C)CC(=O)c2nnon2)C[C@H]2COCC[C@@H]21**

bond: length (Å)
C1-C2: 1.526
C2-C3: 1.529
C2-C4: 1.548
C4-C5: 1.532
C5-C6: 1.531
C6-C7: 1.530
C7-N8: 1.467
N8-C9: 1.452
N8-C10: 1.434
C10-C11: 1.525
C11=O12: 1.206
C11-C13: 1.499
C13:N14: 1.385
N14:N15: 1.247
N15:O16: 1.416
O16:N17: 1.343
C7-C18: 1.534
C18-C19: 1.531
C19-C20: 1.527
C20-O21: 1.410
O21-C22: 1.414
C22-C23: 1.515
C23-C24: 1.533
C24-C4: 1.544
N17:C13: 1.301
C24-C19: 1.540

angle: value (degrees)
C1-C2-C3: 110.2
C1-C2-C4: 111.8
C3-C2-C4: 113.1
C2-C4-C5: 110.1
C2-C4-C24: 110.7
C5-C4-C24: 115.7
C4-C5-C6: 114.6
C5-C6-C7: 114.6
C6-C7-N8: 111.3
C6-C7-C18: 111.6
N8-C7-C18: 115.3
C7-N8-C9: 114.5
C7-N8-C10: 118.7
C9-N8-C10: 115.1

**C=CC/C(C)=C/c1ccc([N+](=O)[O-])cc1**

bond: length (Å)
C1=C2: 1.332
C2-C3: 1.502
C3-C4: 1.509
C4-C5: 1.501
C4=C6: 1.343
C6-C7: 1.470
C7:C8: 1.401
C8:C9: 1.386
C9:C10: 1.387
C10-N11: 1.466
N11=O12: 1.223
N11-O13: 1.223
C10:C14: 1.386
C14:C15: 1.387
C15:C7: 1.400

angle: value (degrees)
C1-C2-C3: 124.3
C2-C3-C4: 111.9
C3-C4-C5: 115.2
C3-C4-C6: 119.8
C5-C4-C6: 125.0
C4-C6-C7: 127.6
C6-C7-C8: 118.8
C6-C7-C15: 122.8
C8-C7-C15: 118.4
C7-C8-C9: 121.4
C8-C9-C10: 118.4
C9-C10-N11: 118.9
C9-C10-C14: 122.1
N11-C10-C14: 119.0

**CC(=O)N[C@H](O)/C=C/S**

bond: length (Å)
C1-C2: 1.505
C2=O3: 1.222
C2-N4: 1.361
N4-C5: 1.455
C5-O6: 1.402
C5-C7: 1.496
C7=C8: 1.332
C8-S9: 1.747

angle: value (degrees)
C1-C2-O3: 122.3
C1-C2-N4: 116.6
O3-C2-N4: 121.1
C2-N4-C5: 118.6
N4-C5-O6: 111.8
N4-C5-C7: 108.9
O6-C5-C7: 110.1
C5-C7-C8: 122.5
C7-C8-S9: 127.1

**CC[C@H](C#N)NC(=O)c1ccccc1**

bond: length (Å)
C1-C2: 1.520
C2-C3: 1.531
C3-C4: 1.471
C4#N5: 1.156
C3-N6: 1.449
N6-C7: 1.365
C7=O8: 1.219
C7-C9: 1.493
C9:C10: 1.394
C10:C11: 1.388
C11:C12: 1.392
C12:C13: 1.390
C13:C14: 1.390
C14:C9: 1.395

angle: value (degrees)
C1-C2-C3: 112.3
C2-C3-C4: 110.9
C2-C3-N6: 113.2
C4-C3-N6: 108.5
C3-C4-N5: 177.5
C3-N6-C7: 119.3
N6-C7-O8: 121.6
N6-C7-C9: 115.9
O8-C7-C9: 122.5
C7-C9-C10: 117.5
C7-C9-C14: 122.8
C10-C9-C14: 119.8
C9-C10-C11: 120.1
C10-C11-C12: 120.1

**C#CC[C@H](O)CC=C**

bond: length (Å)
C1#C2: 1.205
C2-C3: 1.460
C3-C4: 1.523
C4-O5: 1.417
C4-C6: 1.526
C6-C7: 1.495
C7=C8: 1.334

angle: value (degrees)
C1-C2-C3: 178.5
C2-C3-C4: 112.4
C3-C4-O5: 105.6
C3-C4-C6: 112.3
O5-C4-C6: 111.1
C4-C6-C7: 110.8
C6-C7-C8: 124.3